# Conformers, computed (isolated molecules, atoms numbered as in the SMILES, hydrogens last, machine-learned potential, ±0.1 kcal/mol)

## C[S@](=O)[C@H](C=O)/C=C\CCl

{"conformer": "1", "shape": "C1-S2-C4-C5 64°; S2-C4-C5-O6 -102°; S2-C4-C7-C8 -77°; C7-C8-C9-Cl10 -111°", "relative_energy_kcal_per_mol": 0.00}
{"conformer": "2", "shape": "C1-S2-C4-C5 64°; S2-C4-C5-O6 -106°; S2-C4-C7-C8 -72°; C7-C8-C9-Cl10 119°", "relative_energy_kcal_per_mol": 0.22}
{"conformer": "3", "shape": "C1-S2-C4-C5 -176°; S2-C4-C5-O6 120°; S2-C4-C7-C8 -133°; C7-C8-C9-Cl10 90°", "relative_energy_kcal_per_mol": 0.80}
{"conformer": "4", "shape": "C1-S2-C4-C5 -65°; S2-C4-C5-O6 -2°; S2-C4-C7-C8 -92°; C7-C8-C9-Cl10 -84°", "relative_energy_kcal_per_mol": 1.24}

## C[S@](=O)[C@@H](C=O)/C=C/CCl

{"conformer": "1", "shape": "C1-S2-C4-C5 -76°; S2-C4-C5-O6 97°; S2-C4-C7-C8 78°; C7-C8-C9-Cl10 -118°", "relative_energy_kcal_per_mol": 0.00}
{"conformer": "2", "shape": "C1-S2-C4-C5 167°; S2-C4-C5-O6 119°; S2-C4-C7-C8 107°; C7-C8-C9-Cl10 116°", "relative_energy_kcal_per_mol": 0.26}
{"conformer": "3", "shape": "C1-S2-C4-C5 58°; S2-C4-C5-O6 -99°; S2-C4-C7-C8 119°; C7-C8-C9-Cl10 -117°", "relative_energy_kcal_per_mol": 0.65}
{"conformer": "4", "shape": "C1-S2-C4-C5 59°; S2-C4-C5-O6 -101°; S2-C4-C7-C8 123°; C7-C8-C9-Cl10 120°", "relative_energy_kcal_per_mol": 0.73}
{"conformer": "5", "shape": "C1-S2-C4-C5 -72°; S2-C4-C5-O6 14°; S2-C4-C7-C8 -112°; C7-C8-C9-Cl10 -117°", "relative_energy_kcal_per_mol": 1.29}

## C[S@](=O)[C@H](C=O)/C=C/O

{"conformer": "1", "shape": "C1-S2-C4-C5 64°; S2-C4-C5-O6 -109°; S2-C4-C7-C8 -83°; C7-C8-O9-H17 1°", "relative_energy_kcal_per_mol": 0.00}
{"conformer": "2", "shape": "C1-S2-C4-C5 -172°; S2-C4-C5-O6 109°; S2-C4-C7-C8 -126°; C7-C8-O9-H17 0°", "relative_energy_kcal_per_mol": 1.05}
{"conformer": "3", "shape": "C1-S2-C4-C5 64°; S2-C4-C5-O6 -108°; S2-C4-C7-C8 -83°; C7-C8-O9-H17 178°", "relative_energy_kcal_per_mol": 1.09}
{"conformer": "4", "shape": "C1-S2-C4-C5 57°; S2-C4-C5-O6 -115°; S2-C4-C7-C8 106°; C7-C8-O9-H17 0°", "relative_energy_kcal_per_mol": 1.48}
{"conformer": "5", "shape": "C1-S2-C4-C5 59°; S2-C4-C5-O6 -116°; S2-C4-C7-C8 111°; C7-C8-O9-H17 -176°", "relative_energy_kcal_per_mol": 1.88}

## C[S@](=O)[C@H](C=O)/C=C\O

{"conformer": "1", "shape": "C1-S2-C4-C5 171°; S2-C4-C5-O6 95°; S2-C4-C7-C8 53°; C7-C8-O9-H17 -11°; hydrogen bond O9-H···O3 1.66 Å", "relative_energy_kcal_per_mol": 0.00}
{"conformer": "2", "shape": "C1-S2-C4-C5 -64°; S2-C4-C5-O6 2°; S2-C4-C7-C8 -73°; C7-C8-O9-H17 28°; hydrogen bond O9-H···O3 1.72 Å", "relative_energy_kcal_per_mol": 0.60}

## C[S@](=O)[C@@H](C=O)/C=C\O

{"conformer": "1", "shape": "C1-S2-C4-C5 -83°; S2-C4-C5-O6 106°; S2-C4-C7-C8 66°; C7-C8-O9-H17 -21°; hydrogen bond O9-H···O3 1.74 Å", "relative_energy_kcal_per_mol": 0.00}
{"conformer": "2", "shape": "C1-S2-C4-C5 59°; S2-C4-C5-O6 -93°; S2-C4-C7-C8 -63°; C7-C8-O9-H17 19°; hydrogen bond O9-H···O3 1.71 Å", "relative_energy_kcal_per_mol": 0.56}
{"conformer": "3", "shape": "C1-S2-C4-C5 -76°; S2-C4-C5-O6 -56°; S2-C4-C7-C8 64°; C7-C8-O9-H17 -21°; hydrogen bond O9-H···O3 1.70 Å", "relative_energy_kcal_per_mol": 1.52}
{"conformer": "4", "shape": "C1-S2-C4-C5 168°; S2-C4-C5-O6 81°; S2-C4-C7-C8 -72°; C7-C8-O9-H17 -14°; hydrogen bond O9-H···O6 1.77 Å", "relative_energy_kcal_per_mol": 3.63}
{"conformer": "5", "shape": "C1-S2-C4-C5 -78°; S2-C4-C5-O6 104°; S2-C4-C7-C8 -100°; C7-C8-O9-H17 -8°; hydrogen bond O9-H···O6 1.73 Å", "relative_energy_kcal_per_mol": 3.76}

## C[S@](=O)[C@H](C=O)/C=C/c1ccc(N)cc1

{"conformer": "1", "shape": "C1-S2-C4-C5 65°; S2-C4-C5-O6 -104°; S2-C4-C7-C8 -80°; C7-C8-C9-C10 -175°; C11-C12-N13-H25 -26°", "relative_energy_kcal_per_mol": 0.00}
{"conformer": "2", "shape": "C1-S2-C4-C5 65°; S2-C4-C5-O6 -104°; S2-C4-C7-C8 -78°; C7-C8-C9-C10 -170°; C11-C12-N13-H25 25°", "relative_energy_kcal_per_mol": 0.06}
{"conformer": "3", "shape": "C1-S2-C4-C5 -174°; S2-C4-C5-O6 106°; S2-C4-C7-C8 -121°; C7-C8-C9-C10 -8°; C11-C12-N13-H25 -157°", "relative_energy_kcal_per_mol": 1.17}
{"conformer": "4", "shape": "C1-S2-C4-C5 179°; S2-C4-C5-O6 89°; S2-C4-C7-C8 65°; C7-C8-C9-C10 170°; C11-C12-N13-H25 -157°", "relative_energy_kcal_per_mol": 1.90}
{"conformer": "5", "shape": "C1-S2-C4-C5 60°; S2-C4-C5-O6 -104°; S2-C4-C7-C8 105°; C7-C8-C9-C10 -169°; C11-C12-N13-H25 -157°", "relative_energy_kcal_per_mol": 2.24}